## Proton affinities, calculated (gas phase, 298.15 K, ±0.02 eV)

### CC(O)(F)C#N

ion formed: atom; proton affinity (eV)
CC(O)(F)C#[NH+]: N; 7.741
CC([OH2+])(F)C#N: O; 6.902

### CCC(C)(O)C#N

CCC(C)(O)C#[NH+]: N; 8.241
CCC(C)([OH2+])C#N: O; 7.690

### CCCC(O)(C#N)CC

CCCC(O)(C#[NH+])CC: N; 8.325
CCCC([OH2+])(C#N)CC: O; 7.773

### CN(C)C(C)(O)C#N

C[NH+](C)C(C)(O)C#N: N; 9.318
CN(C)C(C)(O)C#[NH+]: N; 8.327

### COC(=O)C(C)(O)C#N

COC(=[OH+])C(C)(O)C#N: O; 8.209
COC(=O)C(C)(O)C#[NH+]: N; 8.131
C[OH+]C(=O)C(C)(O)C#N: O; 7.389

### COCC(C)(O)C#N

COCC(C)(O)C#[NH+]: N; 8.365
C[OH+]CC(C)(O)C#N: O; 8.239
COCC(C)([OH2+])C#N: O; 8.017

### COCC(O)C#N

COCC(O)C#[NH+]: N; 8.232
C[OH+]CC(O)C#N: O; 8.113

### CP(C)C(C)(O)C#N

C[PH+](C)C(C)(O)C#N: P; 9.379
CP(C)C(C)(O)C#[NH+]: N; 8.340
CP(C)C(C)([OH2+])C#N: O; 7.777

### CP(C)CC(O)(O)C#N

C[PH+](C)CC(O)(O)C#N: P; 9.626
CP(C)CC(O)(O)C#[NH+]: N; 8.228

### CS(=O)C(C)(O)C#N

CS(=[OH+])C(C)(O)C#N: O; 8.596
CS(=O)C(C)(O)C#[NH+]: N; 7.988

### CS(=O)CC(O)C#N

CS(=[OH+])CC(O)C#N: O; 8.982

### CSCC(O)C#N

C[SH+]CC(O)C#N: S; 8.369
CSCC(O)C#[NH+]: N; 8.097